Computed positions (nm) and forces (kJ/mol/nm, ±9), distorted molecules. Atoms in the order of the SMILES, hydrogens last

# Br[C@H]1N[C@@H]1[C@@H]1CO1

Energy above the relaxed shape: 14.7 kJ/mol

13
positions, forces
Br 0.3191 0.1431 0.0340 -162 -166 26
C 0.1646 0.0417 -0.0189 653 124 -63
N 0.1220 -0.0683 0.0658 587 1073 640
C 0.0400 0.0529 0.0527 -778 -411 9
C -0.0888 0.0424 -0.0179 -274 -659 -978
C -0.1776 -0.0725 0.0017 -1111 573 -757
O -0.0958 -0.0656 -0.1136 573 176 -279
H 0.1628 0.0314 -0.1253 11 -183 -330
H 0.0834 -0.1379 0.0064 -353 -805 -650
H 0.0293 0.1149 0.1371 435 528 1079
H -0.1304 0.1335 -0.0576 -139 243 117
H -0.1501 -0.1498 0.0696 11 -369 541
H -0.2837 -0.0613 -0.0267 548 -124 647

# CC(C)(C)/C=C/[C@H](O)S(C)(=O)=O

Energy above the relaxed shape: 624.1 kJ/mol

28
positions, forces
C -0.1377 -0.0936 0.1997 -2563 17 -2084
C -0.1305 0.0343 0.1090 -3272 -2182 -195
C -0.2729 0.0865 0.0829 -3183 -6958 1400
C -0.0614 0.1331 0.1713 -1542 9114 6016
C -0.0645 0.0164 -0.0162 -4196 -6736 -3649
C 0.0432 0.0615 -0.0707 -1457 1892 4616
C 0.0981 0.0288 -0.1887 -2 -1630 -6142
O 0.0171 -0.0710 -0.2634 4664 550 -2961
S 0.2649 -0.0142 -0.1784 -3018 -13808 -2868
C 0.2665 -0.1564 -0.0560 -357 3511 -932
O 0.3023 -0.0869 -0.2998 -525 1912 -26
O 0.3376 0.0785 -0.1211 5889 9067 3856
H -0.0392 -0.1203 0.2159 1866 -689 892
H -0.1968 -0.0721 0.2947 792 -404 -1326
H -0.1823 -0.1774 0.1328 353 1223 1442
H -0.2847 0.1612 0.0202 -5 4059 -2386
H -0.3441 0.0895 0.1734 1537 378 -1040
H -0.3383 -0.0007 0.0139 1895 1829 1759
H -0.1350 0.1678 0.2785 2239 -838 -2582
H 0.0350 0.1330 0.2089 1901 -1162 592
H -0.0621 0.2386 0.1190 -273 -1890 469
H -0.1302 -0.0758 -0.0774 2058 2508 1181
H 0.0840 0.1370 -0.0107 1352 1131 311
H 0.1182 0.1189 -0.2466 -606 497 -682
H 0.0904 -0.0935 -0.3542 -3034 798 3865
H 0.1961 -0.2223 -0.0857 -2079 -2238 -1138
H 0.2290 -0.1097 0.0302 -4 325 1582
H 0.3605 -0.2003 -0.0479 1570 -278 35

# COC(=O)/C=C(/c1ccc(Cl)cc1)C1CC1

Energy above the relaxed shape: 44.8 kJ/mol

29
positions, forces
C 0.2134 0.2617 0.3666 1706 1679 -1509
O 0.1421 0.2414 0.2417 957 975 905
C 0.1213 0.1145 0.2143 -137 -1554 1402
O 0.1524 0.0247 0.2916 24 475 -616
C 0.0489 0.1034 0.0910 -497 -700 -1648
C 0.0106 -0.0093 0.0273 -332 -683 -83
C -0.0615 -0.0007 -0.1048 416 666 705
C -0.1997 -0.0047 -0.1131 135 -206 108
C -0.2630 0.0102 -0.2361 -2001 -488 2585
C -0.1915 0.0276 -0.3452 2098 473 -3653
Cl -0.2725 0.0432 -0.5012 138 -25 423
C -0.0517 0.0334 -0.3460 173 68 2048
C 0.0129 0.0230 -0.2196 -638 -176 -1414
C 0.0337 -0.1464 0.0789 492 683 1424
C 0.0714 -0.2577 -0.0124 235 -31 -1833
C -0.0624 -0.2589 0.0501 -240 -776 1192
H 0.2282 0.3729 0.3695 -158 -1093 95
H 0.3141 0.2121 0.3676 -1082 306 -186
H 0.1560 0.2294 0.4475 -849 -559 1145
H 0.0284 0.1948 0.0398 -101 538 -51
H -0.2566 -0.0220 -0.0237 -237 46 166
H -0.3707 0.0063 -0.2429 -35 5 78
H 0.0055 0.0522 -0.4338 96 2 -495
H 0.1198 0.0289 -0.2105 256 66 -178
H 0.0825 -0.1467 0.1778 -435 -86 -655
H 0.0729 -0.2316 -0.1205 70 -349 869
H 0.1465 -0.3289 0.0182 5 88 95
H -0.0816 -0.3292 0.1330 230 481 -497
H -0.1488 -0.2408 -0.0095 -290 174 -420

# C=C(C)/C=C\C(=C)CN

Energy above the relaxed shape: 399.3 kJ/mol

22
positions, forces
C -0.0415 -0.2357 -0.2190 -53 1129 -239
C -0.0372 -0.1375 -0.1254 2080 1408 570
C -0.0510 -0.1760 0.0289 -3755 -2688 -4719
C 0.0187 0.0119 -0.1664 -2193 -2074 2414
C 0.0186 0.1275 -0.0933 -8093 -13440 7582
C -0.0337 0.1362 0.0527 8766 2304 -1661
C -0.1463 0.1162 0.1019 -6923 -1312 -2014
C 0.0891 0.1892 0.1576 -2632 140 -2851
N 0.1978 0.0951 0.1703 -1606 -1065 2069
H -0.0184 -0.2113 -0.3221 -107 98 -26
H -0.0721 -0.3391 -0.2048 138 308 490
H 0.0305 -0.1434 0.0833 1021 761 1352
H -0.0563 -0.2951 0.0159 228 2489 968
H -0.1583 -0.1399 0.0456 1796 -407 996
H 0.0489 0.0182 -0.2664 644 -63 -1321
H 0.0625 0.1905 -0.1321 7144 11540 -6032
H -0.2258 0.0827 0.0191 1118 660 2211
H -0.1788 0.1559 0.1942 -244 -340 997
H 0.1211 0.2790 0.1090 597 624 -226
H 0.0299 0.2252 0.2438 971 -849 283
H 0.1481 0.0153 0.2220 1695 861 -1354
H 0.2368 0.0675 0.0798 -593 -84 511

# C#CC/C(O)=C/COC

Energy above the relaxed shape: 29.2 kJ/mol

19
positions, forces
C -0.2723 0.1361 0.2211 109 -607 -331
C -0.2422 0.0431 0.1479 -336 1876 1347
C -0.2023 -0.0628 0.0602 389 -1177 588
C -0.0819 -0.0395 -0.0235 628 787 -307
O -0.0592 -0.1450 -0.1047 627 -176 -401
C -0.0071 0.0726 -0.0210 95 -1264 -425
C 0.1120 0.0953 -0.1076 -306 -1115 -2335
O 0.1820 -0.0306 -0.1439 -274 1166 1126
C 0.2554 -0.0769 -0.0292 -824 -2333 -2165
H -0.3012 0.2151 0.2892 193 -530 -499
H -0.2834 -0.0868 -0.0043 -735 -213 -710
H -0.1864 -0.1557 0.1190 19 429 -220
H 0.0278 -0.1301 -0.1496 -596 -2 396
H -0.0369 0.1460 0.0473 -228 980 789
H 0.0822 0.1319 -0.2100 176 -99 1010
H 0.1839 0.1643 -0.0680 293 326 400
H 0.1887 -0.0991 0.0515 -331 -211 525
H 0.3276 -0.0091 -0.0005 1457 1568 579
H 0.3055 -0.1691 -0.0674 -354 596 635

# C[Si](C)(C)[C@H]1N[C@@H]1c1ccco1

Energy above the relaxed shape: 860.5 kJ/mol

27
positions, forces
C 0.1629 -0.0785 0.2214 -1656 3808 19
Si 0.1429 0.0592 0.0835 1338 -395 3846
C 0.3179 0.0956 0.0433 -4517 10175 1077
C 0.0732 0.1974 0.1844 -1325 3661 1778
C 0.0309 0.0286 -0.0508 3539 -11925 7180
N 0.0729 -0.1180 -0.1108 1018 1258 1402
C -0.0483 -0.1113 -0.0423 -415 6762 -8961
C -0.1784 -0.1003 -0.1106 6236 2057 -3115
C -0.2908 -0.1501 -0.0924 -8078 -1830 78
C -0.3857 -0.1066 -0.2104 26327 6670 1218
C -0.2841 -0.0606 -0.3011 -5831 480 1648
O -0.1722 -0.0393 -0.2424 3164 -595 2663
H 0.2306 -0.0402 0.2986 60 -124 -405
H 0.1912 -0.1657 0.1803 989 -3134 -955
H 0.0645 -0.0816 0.2671 -163 -504 189
H 0.3609 0.0284 -0.0022 4427 -6505 -4631
H 0.3113 0.2043 -0.0358 251 -3127 1761
H 0.3775 0.1402 0.1200 170 -161 833
H 0.0580 0.2879 0.1246 205 2 -1011
H 0.1265 0.2593 0.2665 67 -1782 -844
H -0.0321 0.2040 0.2272 946 -1258 -423
H 0.0037 0.0893 -0.1085 -4127 8081 -8406
H 0.0604 -0.1107 -0.2077 -376 1 -1590
H -0.0557 -0.1431 0.0419 -444 -4138 9453
H -0.3211 -0.2124 -0.0069 112 545 -512
H -0.4601 -0.1353 -0.2112 -21927 -7871 -1154
H -0.3038 0.0088 -0.3791 13 -153 -1133